Calculated effects of one substituent (isolated molecules, 298.15 K, ±0.5 kcal/mol)

Bond dissociation enthalpy:

substituent	molecule	product	bond dissociation enthalpy (kcal/mol)
ethyl	CCCOCN(C)C	CCCO[CH]N(C)C + [H]	93.4
tert-butyl	CN(C)COCC(C)(C)C	CN(C)[CH]OCC(C)(C)C + [H]	93.5
allyl	C=CCCOCN(C)C	C=CCCO[CH]N(C)C + [H]	93.5
formyl	CN(C)COCC=O	CN(C)[CH]OCC=O + [H]	93.6
phenyl	CN(C)COCc1ccccc1	CN(C)[CH]OCc1ccccc1 + [H]	93.6
vinyl	C=CCOCN(C)C	C=CCO[CH]N(C)C + [H]	93.6
benzyl	CN(C)COCCc1ccccc1	CN(C)[CH]OCCc1ccccc1 + [H]	93.8
4-cyanophenyl	CN(C)COCc1ccc(C#N)cc1	CN(C)[CH]OCc1ccc(C#N)cc1 + [H]	93.8
ethynyl	C#CCOCN(C)C	C#CCO[CH]N(C)C + [H]	94.0
amino	CN(C)COCN	CN(C)[CH]OCN + [H]	94.1
acetamido	CC(=O)NCOCN(C)C	CC(=O)NCO[CH]N(C)C + [H]	94.2
propargyl	C#CCCOCN(C)C	C#CCCO[CH]N(C)C + [H]	94.4
methyl	CCOCN(C)C	CCO[CH]N(C)C + [H]	94.4
isopropyl	CC(C)COCN(C)C	CC(C)CO[CH]N(C)C + [H]	94.6
nitro	CN(C)COC[N+](=O)[O-]	CN(C)[CH]OC[N+](=O)[O-] + [H]	94.6
acetoxy	CC(=O)OCOCN(C)C	CC(=O)OCO[CH]N(C)C + [H]	95.0
trifluoromethyl	CN(C)COCC(F)(F)F	CN(C)[CH]OCC(F)(F)F + [H]	95.1
carboxy	CN(C)COCC(=O)O	CN(C)[CH]OCC(=O)O + [H]	95.7
chloro	CN(C)COCCl	CN(C)[CH]OCCl + [H]	95.7
bromo	CN(C)COCBr	CN(C)[CH]OCBr + [H]	96.8

substituent	molecule	product	bond dissociation enthalpy (kcal/mol)
ethynyl	C#CCC(O)CN(C)C	C#C[CH]C(O)CN(C)C + [H]	90.3
formyl	CN(C)CC(O)CC=O	CN(C)CC(O)[CH]C=O + [H]	91.4
amino	CN(C)CC(O)CN	CN(C)CC(O)[CH]N + [H]	92.0
mercapto	CN(C)CC(O)CS	CN(C)CC(O)[CH]S + [H]	93.7
methylthio	CSCC(O)CN(C)C	CS[CH]C(O)CN(C)C + [H]	93.7
cyano	CN(C)CC(O)CC#N	CN(C)CC(O)[CH]C#N + [H]	94.3
methoxy	COCC(O)CN(C)C	CO[CH]C(O)CN(C)C + [H]	96.4
nitro	CN(C)CC(O)C[N+](=O)[O-]	CN(C)CC(O)[CH][N+](=O)[O-] + [H]	97.3
cyclopropyl	CN(C)CC(O)CC1CC1	CN(C)CC(O)[CH]C1CC1 + [H]	97.6
chloro	CN(C)CC(O)CCl	CN(C)CC(O)[CH]Cl + [H]	98.8
acetoxy	CC(=O)OCC(O)CN(C)C	CC(=O)O[CH]C(O)CN(C)C + [H]	99.3
benzyl	CN(C)CC(O)CCc1ccccc1	CN(C)CC(O)[CH]Cc1ccccc1 + [H]	99.5
tert-butyl	CN(C)CC(O)CC(C)(C)C	CN(C)CC(O)[CH]C(C)(C)C + [H]	99.8
hydroxymethyl	CN(C)CC(O)CCO	CN(C)CC(O)[CH]CO + [H]	99.9
bromo	CN(C)CC(O)CBr	CN(C)CC(O)[CH]Br + [H]	99.9
methyl	CCC(O)CN(C)C	C[CH]C(O)CN(C)C + [H]	100.2
aminomethyl	CN(C)CC(O)CCN	CN(C)CC(O)[CH]CN + [H]	100.4
ethyl	CCCC(O)CN(C)C	CC[CH]C(O)CN(C)C + [H]	100.7
fluoro	CN(C)CC(O)CF	CN(C)CC(O)[CH]F + [H]	100.8
H	CC(O)CN(C)C	[CH2]C(O)CN(C)C + [H]	102.7

Hydrolysis of the C(=O)-O bond with O:

substituent	molecule	product	reaction enthalpy (kcal/mol)
nitro	O=C(OC[N+](=O)[O-])C(O)CO	O=C(O)C(O)CO + O=[N+]([O-])CO	-0.5
fluoro	O=C(OCF)C(O)CO	O=C(O)C(O)CO + OCF	-0.3
bromo	O=C(OCBr)C(O)CO	O=C(O)C(O)CO + OCBr	0.7
methylsulfonyl	CS(=O)(=O)COC(=O)C(O)CO	CS(=O)(=O)CO + O=C(O)C(O)CO	0.9
formyl	O=CCOC(=O)C(O)CO	O=C(O)C(O)CO + O=CCO	1.4
acetyl	CC(=O)COC(=O)C(O)CO	CC(=O)CO + O=C(O)C(O)CO	1.5
mercapto	O=C(OCS)C(O)CO	O=C(O)C(O)CO + OCS	1.6
carboxy	O=C(O)COC(=O)C(O)CO	O=C(O)C(O)CO + O=C(O)CO	1.6
cyano	N#CCOC(=O)C(O)CO	N#CCO + O=C(O)C(O)CO	2.0
methylthio	CSCOC(=O)C(O)CO	CSCO + O=C(O)C(O)CO	2.5
hydroxy	O=C(OCO)C(O)CO	O=C(O)C(O)CO + OCO	2.6
acetamido	CC(=O)NCOC(=O)C(O)CO	CC(=O)NCO + O=C(O)C(O)CO	2.9
benzyl	O=C(OCCc1ccccc1)C(O)CO	O=C(O)C(O)CO + OCCc1ccccc1	4.3
amino	NCOC(=O)C(O)CO	NCO + O=C(O)C(O)CO	4.8
carbamoyl	NC(=O)COC(=O)C(O)CO	NC(=O)CO + O=C(O)C(O)CO	4.9
phenyl	O=C(OCc1ccccc1)C(O)CO	O=C(O)C(O)CO + OCc1ccccc1	5.0
cyclopropyl	O=C(OCC1CC1)C(O)CO	O=C(O)C(O)CO + OCC1CC1	5.1
H	COC(=O)C(O)CO	CO + O=C(O)C(O)CO	5.5
isopropyl	CC(C)COC(=O)C(O)CO	CC(C)CO + O=C(O)C(O)CO	5.8
tert-butyl	CC(C)(C)COC(=O)C(O)CO	CC(C)(C)CO + O=C(O)C(O)CO	6.2